## Vibrations, calculated (isolated molecules, harmonic)

### CCOC(C)=O (ethyl acetate), C4H8O2

Frequencies (harmonic, cm-1): 46, 75, 153, 198, 266, 373, 431, 609, 644, 815, 871, 959, 1021, 1073, 1096, 1149, 1189, 1290, 1306, 1396, 1414, 1438, 1481, 1489, 1496, 1508, 1529, 1800, 3053, 3067, 3068, 3111, 3134, 3141, 3142, 3182
Zero-point energy: 311 kJ/mol
Entropy at 298.15 K (vibrations below 60 cm^-1 counted as 60): 354.2 J/(mol K)
Rotational constants (GHz): 8.522, 2.114, 1.749

### CCOc1ccccc1, C8H10O

Frequencies (harmonic, cm-1): 65, 118, 170, 235, 258, 346, 420, 431, 517, 600, 622, 703, 765, 813, 826, 845, 899, 946, 978, 996, 1015, 1047, 1091, 1106, 1152, 1171, 1190, 1194, 1283, 1311, 1332, 1360, 1404, 1434, 1492, 1494, 1510, 1527, 1539, 1637, 1654, 3013, 3053, 3056, 3134, 3141, 3184, 3190, 3205, 3212, 3223
Zero-point energy: 424 kJ/mol
Entropy at 298.15 K (vibrations below 60 cm^-1 counted as 60): 373.3 J/(mol K)
Rotational constants (GHz): 4.900, 0.932, 0.790